Computed enthalpies of isomers of C13H19N3O5S (gas phase, 298.15 K, ±0.3 kcal/mol)

isomer	relative enthalpy (kcal/mol)
NS(=O)(=O)[C@H]1CC[C@H]2CCCCO[C@@]2(C(=O)c2ccno2)N1	0.0
NS(=O)(=O)[C@H]1CC[C@@H]2CCCCO[C@@]2(C(=O)c2ccno2)N1	3.4
NS(=O)(=O)[C@H]1CC[C@@H]2CCCCO[C@]2(C(=O)c2ccno2)N1	2.0
NS(=O)(=O)[C@H]1CC[C@H]2CCCCO[C@]2(C(=O)c2ccno2)N1	2.8